Enthalpies of homolysis (computed, gas phase, 298.15 K, some bonds left out, from a machine-learned potential, ±2 kJ/mol)

**COc1ccc(CC#CCC(C)=O)cc1**

| bond | radicals formed | enthalpy of homolysis (kJ/mol) |
| --- | --- | --- |
| C-C | [C]#CCc1ccc(OC)cc1 + [CH2]C(C)=O | 497 |
| C-H | COc1[c]cc(CC#CCC(C)=O)cc1 + hydrogen atom ([H]) | 471 |
| C-H | COc1c[c]c(CC#CCC(C)=O)cc1 + hydrogen atom ([H]) | 471 |
| C-C | [CH2]c1ccc(OC)cc1 + [C]#CCC(C)=O | 470 |
| C-O | methoxy radical (C[O]) + CC(=O)CC#CCc1cc[c]cc1 | 427 |
| C-H | [CH2]Oc1ccc(CC#CCC(C)=O)cc1 + hydrogen atom ([H]) | 411 |
| C-H | [CH2]C(=O)CC#CCc1ccc(OC)cc1 + hydrogen atom ([H]) | 402 |
| C-C | COc1cc[c]cc1 + [CH2]C#CCC(C)=O | 385 |
| C-C | COc1ccc(CC#CC[C]=O)cc1 + methyl radical ([CH3]) | 361 |
| C-H | COc1ccc(CC#C[CH]C(C)=O)cc1 + hydrogen atom ([H]) | 347 |
| C-H | COc1ccc([CH]C#CCC(C)=O)cc1 + hydrogen atom ([H]) | 329 |
| C-C | [CH2]C#CCc1ccc(OC)cc1 + acetyl radical (C[C]=O) | 302 |
| C-O | methyl radical ([CH3]) + CC(=O)CC#CCc1ccc([O])cc1 | 270 |

**CN(C)C1C(=O)NC1CO**

| bond | radicals formed | enthalpy of homolysis (kJ/mol) |
| --- | --- | --- |
| O-H | CN(C)C1C(=O)NC1C[O] + hydrogen atom ([H]) | 452 |
| C-H | CN(C)C1[C](CO)NC1=O + hydrogen atom ([H]) | 412 |
| C-O | [CH2]C1NC(=O)C1N(C)C + hydroxyl radical ([OH]) | 400 |
| C-H | [CH2]N(C)C1C(=O)NC1CO + hydrogen atom ([H]) | 397 |
| C-H | CN(C)C1C(=O)NC1[CH]O + hydrogen atom ([H]) | 384 |
| C-C | CN(C)C1[CH]NC1=O + [CH2]O | 372 |
| C-H | CN(C)[C]1C(=O)NC1CO + hydrogen atom ([H]) | 358 |
| C-N | C[N]C + O=C1[CH]C(CO)N1 | 343 |
| C-N | methyl radical ([CH3]) + C[N]C1C(=O)NC1CO | 319 |

**C#Cc1cccc(C(=O)CC=O)c1**

| bond | radicals formed | enthalpy of homolysis (kJ/mol) |
| --- | --- | --- |
| C-C | [C]#C + O=CCC(=O)c1c[c]ccc1 | 583 |
| C-H | [C]#Cc1cccc(C(=O)CC=O)c1 + hydrogen atom ([H]) | 551 |
| C-H | C#Cc1[c]ccc(C(=O)CC=O)c1 + hydrogen atom ([H]) | 478 |
| C-H | C#Cc1[c]c(C(=O)CC=O)ccc1 + hydrogen atom ([H]) | 474 |
| C-H | C#Cc1c[c]cc(C(=O)CC=O)c1 + hydrogen atom ([H]) | 473 |
| C-H | C#Cc1cc[c]c(C(=O)CC=O)c1 + hydrogen atom ([H]) | 471 |
| C-C | C#Cc1c[c]ccc1 + O=[C]CC=O | 412 |
| C-H | C#Cc1cccc(C(=O)[CH]C=O)c1 + hydrogen atom ([H]) | 376 |
| C-H | C#Cc1cccc(C(=O)C[C]=O)c1 + hydrogen atom ([H]) | 375 |
| C-C | C#Cc1cccc(C([CH2])=O)c1 + formyl radical ([CH]=O) | 319 |
| C-C | C#Cc1cccc([C]=O)c1 + [CH2]C=O | 317 |